Distorted molecules: calculated positions (Å) and forces (eV/Å, ±0.009); atoms in the order of the SMILES, hydrogens last

COC(=O)CC(=O)O/N=C/N(C)C

Energy above the relaxed shape: 2.505 eV

25
positions, forces
C 2.096 0.298 -2.252 -0.351 -3.735 -4.497
O 0.873 -0.618 -2.256 2.383 2.226 -0.316
C -0.235 0.104 -2.240 -0.950 0.724 1.512
O -0.326 1.323 -2.169 0.406 -1.590 -0.541
C -1.415 -0.860 -2.193 1.084 3.004 1.650
C -1.153 -2.107 -1.537 0.800 1.110 4.233
O -1.288 -3.195 -1.906 -0.530 -3.382 -2.397
O -0.797 -2.042 -0.190 0.243 1.032 0.383
N -0.658 -0.689 0.318 0.641 -0.987 2.317
C -0.170 -0.728 1.590 -2.134 1.035 -6.904
N 0.131 0.439 2.095 1.196 2.099 2.235
C 0.283 0.414 3.547 -6.004 -2.362 -0.689
C -0.217 1.715 1.421 -3.522 1.004 7.415
H 2.080 0.976 -3.113 -0.349 -0.514 -0.171
H 2.111 0.927 -1.487 0.038 1.898 3.906
H 2.944 -0.409 -2.398 -0.685 0.700 0.642
H -2.193 -0.300 -1.703 -0.495 -0.054 0.004
H -1.584 -1.046 -3.160 -1.346 -0.823 -3.639
H 0.071 -1.607 2.051 0.441 -2.086 1.357
H 0.867 1.101 3.896 3.695 4.177 1.615
H -0.765 0.622 4.099 1.918 -0.511 -1.210
H 0.615 -0.538 3.913 0.155 -0.536 -0.207
H -1.421 1.880 1.580 2.715 -0.350 -0.565
H -0.036 1.709 0.466 1.165 -0.208 -5.159
H 0.257 2.622 1.975 -0.514 -1.871 -0.974

CN(C)[C@H]1CC[C@H]1B(O)O

Energy above the relaxed shape: 0.571 eV

24
positions, forces
C 1.921 -0.845 1.265 0.062 -0.104 0.033
N 0.726 -0.896 0.435 -0.876 0.685 1.008
C -0.031 -2.109 0.716 0.081 -0.165 0.010
C -0.158 0.271 0.798 3.319 0.396 -8.801
C 0.490 1.656 0.371 -0.635 -0.259 1.097
C -0.902 2.087 -0.134 0.100 -0.120 -0.060
C -1.250 0.577 -0.333 -0.127 -0.012 1.272
B -0.987 0.123 -1.826 0.225 -0.182 0.134
O 0.114 -0.571 -2.211 -0.023 -0.004 -0.082
O -1.914 0.486 -2.763 0.017 0.018 0.063
H 2.490 0.053 1.038 -0.003 0.009 -0.005
H 2.543 -1.714 1.059 0.033 -0.010 0.007
H 1.671 -0.841 2.335 0.045 -0.025 0.002
H -0.921 -2.140 0.089 0.009 0.011 0.005
H 0.580 -2.983 0.492 -0.016 -0.031 0.007
H -0.343 -2.157 1.768 0.014 -0.057 -0.017
H -0.504 0.253 1.703 -1.986 -0.213 5.345
H 0.940 2.211 1.191 0.028 0.242 -0.087
H 1.198 1.584 -0.454 -0.058 -0.388 0.110
H -0.944 2.730 -1.010 -0.003 0.007 -0.013
H -1.497 2.532 0.661 -0.008 0.014 0.012
H -2.255 0.294 -0.020 -0.175 0.124 -0.162
H 0.639 -0.788 -1.413 -0.029 0.055 0.085
H -1.655 0.183 -3.637 0.006 0.009 0.036

O=C(CF)CCC(=O)C(F)(F)F

Energy above the relaxed shape: 3.316 eV

18
positions, forces
O 0.872 -0.113 1.685 -1.981 3.431 -2.572
C 0.394 0.937 1.088 3.308 -3.041 8.467
C 0.126 2.135 2.124 -3.286 -0.943 -2.462
F -0.392 3.218 1.303 1.550 -0.290 1.062
C 0.283 1.097 -0.269 -5.859 -1.108 -4.871
C 0.338 -0.253 -1.167 6.249 3.712 8.625
C -0.538 -1.157 -0.638 -5.229 -3.979 0.810
O -1.574 -0.995 -0.024 0.929 0.550 0.192
C -0.331 -2.563 -1.183 0.011 -5.117 1.166
F -0.122 -2.557 -2.451 0.573 0.682 -1.737
F 0.827 -3.235 -0.628 -2.772 1.557 -0.630
F -1.464 -3.466 -1.084 2.702 2.393 0.852
H -0.842 1.917 2.677 1.680 -0.345 -0.122
H 0.984 2.322 2.775 -0.203 0.474 -0.517
H -0.862 1.488 -0.416 2.399 -0.661 0.373
H 0.802 1.915 -0.625 1.455 1.493 -0.877
H 0.340 -0.038 -2.099 -0.068 0.971 -6.233
H 1.376 -0.633 -0.762 -1.457 0.219 -1.525

CC#CN(Br)C(=O)O

Energy above the relaxed shape: 5.805 eV

12
positions, forces
C 1.984 0.869 1.502 1.658 -1.948 0.943
C 0.837 0.490 0.452 13.952 7.460 18.841
C 0.355 0.128 -0.438 -10.620 -5.799 -14.578
N -0.688 0.012 -1.243 -2.003 -0.471 -4.766
Br -0.357 0.663 -3.018 -0.191 -0.429 0.774
C -1.900 -0.793 -1.113 -0.655 2.104 -16.706
O -2.728 -1.143 -2.151 4.449 2.149 5.868
O -1.923 -1.046 0.006 -5.914 -6.160 14.048
H 2.191 2.024 1.759 -0.920 -2.780 -0.899
H 1.836 0.245 2.567 0.040 1.881 -2.858
H 3.152 0.354 1.142 -3.709 1.694 0.682
H -2.873 -1.623 0.279 3.911 2.301 -1.351

COCOC(=O)OCC#N

Energy above the relaxed shape: 0.399 eV

17
positions, forces
C -1.967 2.344 0.473 0.071 -3.542 3.240
O -0.553 2.261 0.554 0.601 -0.287 -0.868
C 0.024 1.720 -0.601 -1.923 0.383 -0.602
O -0.324 0.331 -0.727 0.861 -0.306 0.361
C 0.539 -0.498 -0.090 -0.952 0.796 -0.364
O 1.542 -0.196 0.481 0.153 -0.119 -0.030
O 0.019 -1.725 -0.207 0.400 -0.673 0.032
C 0.853 -2.729 0.374 -0.363 -0.608 -0.665
C 1.985 -3.110 -0.490 -3.003 1.264 2.243
N 2.822 -3.406 -1.183 2.755 -1.001 -2.205
H -2.270 2.826 1.407 -0.077 -0.113 -0.315
H -2.471 1.291 0.424 1.002 1.726 0.156
H -2.283 2.865 -0.326 -0.929 2.009 -2.874
H 1.084 1.829 -0.587 0.572 0.156 0.316
H -0.425 2.161 -1.533 0.433 -0.251 0.875
H 1.202 -2.399 1.315 0.551 0.396 0.920
H 0.241 -3.613 0.542 -0.150 0.170 -0.219

CO[C@](N)(C#N)Cc1ccc(C(F)(F)F)cc1

Energy above the relaxed shape: 1.001 eV

28
positions, forces
C 3.282 1.277 -0.142 -0.009 0.023 0.004
O 2.057 1.044 0.532 0.042 -0.005 -0.057
C 1.008 1.938 0.204 0.181 -0.050 0.390
N 0.626 1.985 -1.178 -0.090 -0.046 0.020
C 1.413 3.313 0.604 -0.004 0.023 0.001
N 1.761 4.365 0.934 -0.004 -0.012 -0.012
C -0.184 1.502 1.070 1.138 -0.211 3.416
C -0.732 0.169 0.644 0.179 -0.011 0.319
C -0.155 -1.018 1.099 0.008 -0.014 -0.042
C -0.647 -2.247 0.685 0.049 -0.035 0.026
C -1.726 -2.300 -0.190 -0.062 0.010 -0.041
C -2.228 -3.627 -0.676 0.033 -0.011 0.015
F -3.530 -3.592 -0.977 -0.010 0.002 -0.006
F -1.584 -4.019 -1.787 -0.011 0.007 0.010
F -2.052 -4.592 0.232 -0.005 0.014 -0.012
C -2.314 -1.128 -0.651 0.016 -0.060 -0.012
C -1.816 0.099 -0.231 -0.035 0.107 0.009
H 3.991 0.564 0.263 -0.001 -0.005 0.004
H 3.188 1.111 -1.216 0.003 -0.001 -0.011
H 3.647 2.291 0.042 -0.002 -0.009 -0.006
H 1.352 2.366 -1.766 -0.002 0.021 0.016
H 0.374 1.061 -1.503 0.011 -0.006 -0.003
H -0.949 2.270 0.989 0.044 0.021 0.252
H 0.267 1.450 2.411 -1.440 0.211 -4.288
H 0.687 -0.972 1.774 -0.018 0.013 0.009
H -0.201 -3.163 1.047 -0.012 0.021 -0.008
H -3.158 -1.174 -1.324 0.002 0.007 0.008
H -2.275 1.013 -0.583 -0.004 -0.002 -0.001